Bonds broken and formed (computed, isolated molecules, 298.15 K, bond dissociation enthalpies in kcal/mol, from a machine-learned potential, ±0.6 kcal/mol)

COC(O)(CC(N)=O)OC(F)(F)F + Cl (hydrogen chloride) → NC(=O)Cl + COC(C)(O)OC(F)(F)F; broken C-C in COC(O)(CC(N)=O)OC(F)(F)F 93.6, Cl-H in Cl (hydrogen chloride) 103.0; formed C-Cl in NC(=O)Cl 84.4, C-H in COC(C)(O)OC(F)(F)F 105.1; ΔH 196.6 - 189.5 = 7.1 kcal/mol

COC(O)(CC1CC1)C(F)(F)F + [H][H] (hydrogen) → OC(O)(CC1CC1)C(F)(F)F + C (methane); broken O-C in COC(O)(CC1CC1)C(F)(F)F 85.4, H-H in [H][H] (hydrogen) 104.1; formed O-H in OC(O)(CC1CC1)C(F)(F)F 110.2, C-H in C (methane) 104.7; ΔH 189.5 - 214.9 = -25.4 kcal/mol

COC(O)(CCC#N)C(F)F + C (methane) → COC(CCC#N)(OC)C(F)F + [H][H] (hydrogen); broken O-H in COC(O)(CCC#N)C(F)F 111.2, C-H in C (methane) 104.7; formed O-C in COC(CCC#N)(OC)C(F)F 85.8, H-H in [H][H] (hydrogen) 104.1; ΔH 215.9 - 189.9 = 26.0 kcal/mol

COC(O)(CCC(=O)O)c1ccc(F)cc1 + ClCl (chlorine) → Fc1ccc(Cl)cc1 + COC(O)(Cl)CCC(=O)O; broken C-C in COC(O)(CCC(=O)O)c1ccc(F)cc1 101.5, Cl-Cl in ClCl (chlorine) 57.8; formed C-Cl in Fc1ccc(Cl)cc1 97.0, C-Cl in COC(O)(Cl)CCC(=O)O 85.7; ΔH 159.3 - 182.7 = -23.4 kcal/mol